Bonds broken and formed (computed, isolated molecules, 298.15 K, bond dissociation enthalpies in kcal/mol, ±0.5 kcal/mol):

CC(=O)OCSCCl + C -> COC(C)=O + CSCCl; broken O-C in CC(=O)OCSCCl 82.0, C-H in C 104.7; formed O-C in COC(C)=O 87.2, C-H in CSCCl 95.3; ΔH 186.7 - 182.5 = 4.2 kcal/mol